**Bond dissociation enthalpy by substituent, calculated (gas phase, 298.15 K, from a machine-learned potential, ±1.9 kJ/mol)**

substituent	molecule	product	bond dissociation enthalpy (kJ/mol)
silyl	CC(=O)OC(C#N)C[SiH3]	CC([O])=O + N#C[CH]C[SiH3]	315
tert-butyl	CC(=O)OC(C#N)CC(C)(C)C	CC([O])=O + CC(C)(C)C[CH]C#N	317
H	CC(=O)OC(C)C#N	CC([O])=O + C[CH]C#N	323
dimethylamino	CC(=O)OC(C#N)CN(C)C	CC([O])=O + CN(C)C[CH]C#N	324
chloromethyl	CC(=O)OC(C#N)CCCl	CC([O])=O + N#C[CH]CCCl	326